Calculated heats of reaction (isolated molecules, 298.15 K, from a machine-learned potential, ±0.7 kcal/mol)

reaction,ΔH (kcal/mol)
CC(=O)Nc1cc(Cc2ccccc2)on1 + C -> CC + O=CNc1cc(Cc2ccccc2)on1,9.1
CC(=O)Nc1cc(Cc2ccccc2)on1 + ClCl -> CC(=O)Nc1cc(Cc2cccc(Cl)c2)on1 + Cl,-29.4
CC(=O)Nc1cc(Cc2ccccc2)on1 + C -> CC(=O)Nc1cc(C)on1 + Cc1ccccc1,1.4
CC(=O)Nc1cc(Cc2ccccc2)on1 + O[N+](=O)[O-] -> CC(=O)Nc1cc(Cc2ccccc2[N+](=O)[O-])on1 + O,-27.9
CC(=O)Nc1cc(N)no1 + O[N+](=O)[O-] -> CC(=O)Nc1onc(N)c1[N+](=O)[O-] + O,-29.1
CC(=O)Nc1cc(N)no1 + C -> CC + Nc1cc(NC=O)on1,11.2
CC(=O)Nc1cc(N)no1 + ClCl -> Nc1cc(NC(=O)CCl)on1 + Cl,-26.0
CC(=O)Nc1cc(N)no1 + O -> CC(=O)O + Nc1cc(N)on1,1.2
CC(=O)Nc1cc(O)no1 + ClCl -> CC(=O)Nc1onc(O)c1Cl + Cl,-21.0
CC(=O)Nc1cc(O)no1 + O[N+](=O)[O-] -> CC(=O)Nc1onc(O)c1[N+](=O)[O-] + O,-26.5
CC(=O)Nc1cc(O)no1 + C -> CC + O=CNc1cc(O)no1,9.4
CC(=O)Nc1cc(O)no1 + O -> CC(=O)O + Nc1cc(O)no1,0.6